**Conformers, computed (isolated molecules, atoms numbered as in the SMILES, hydrogens last, ±0.004 eV)**

O=C(O)[C@H]1N[C@@H]1O

| conformer | shape | ΔE (eV) |
| --- | --- | --- |
| 1 | O1-C2-O3-H8 -1°; O1-C2-C4-N5 -18°; N5-C6-O7-H12 -6° | 0.000 |
| 2 | O1-C2-O3-H8 1°; O1-C2-C4-N5 157°; N5-C6-O7-H12 -8° | 0.083 |
| 3 | O1-C2-O3-H8 -179°; O1-C2-C4-N5 -15°; N5-C6-O7-H12 -2° | 0.200 |

O=C/C=C/C=C/C=C/c1ccc(C(F)(F)F)cc1

| conformer | shape | ΔE (eV) |
| --- | --- | --- |
| 1 | O1-C2-C3-C4 180°; C3-C4-C5-C6 179°; C5-C6-C7-C8 179°; C7-C8-C9-C10 175°; C11-C12-C13-F14 -165° | 0.000 |
| 2 | O1-C2-C3-C4 -1°; C3-C4-C5-C6 -180°; C5-C6-C7-C8 -179°; C7-C8-C9-C10 8°; C11-C12-C13-F14 19° | 0.073 |
| 3 | O1-C2-C3-C4 -179°; C3-C4-C5-C6 -9°; C5-C6-C7-C8 179°; C7-C8-C9-C10 -5°; C11-C12-C13-F14 8° | 0.129 |
| 4 | O1-C2-C3-C4 -180°; C3-C4-C5-C6 180°; C5-C6-C7-C8 -24°; C7-C8-C9-C10 168°; C11-C12-C13-F14 -168° | 0.143 |
| 5 | O1-C2-C3-C4 0°; C3-C4-C5-C6 -179°; C5-C6-C7-C8 -15°; C7-C8-C9-C10 -174°; C11-C12-C13-F14 -84° | 0.221 |

O=C/C=C/C=C\C=C/c1ccc(C(F)(F)F)cc1

| conformer | shape | ΔE (eV) |
| --- | --- | --- |
| 1 | O1-C2-C3-C4 180°; C3-C4-C5-C6 179°; C5-C6-C7-C8 173°; C7-C8-C9-C10 142°; C11-C12-C13-F14 13° | 0.000 |
| 2 | O1-C2-C3-C4 0°; C3-C4-C5-C6 180°; C5-C6-C7-C8 173°; C7-C8-C9-C10 -40°; C11-C12-C13-F14 76° | 0.066 |
| 3 | O1-C2-C3-C4 180°; C3-C4-C5-C6 -171°; C5-C6-C7-C8 49°; C7-C8-C9-C10 -141°; C11-C12-C13-F14 157° | 0.102 |
| 4 | O1-C2-C3-C4 -179°; C3-C4-C5-C6 172°; C5-C6-C7-C8 -49°; C7-C8-C9-C10 143°; C11-C12-C13-F14 20° | 0.102 |
| 5 | O1-C2-C3-C4 1°; C3-C4-C5-C6 -164°; C5-C6-C7-C8 47°; C7-C8-C9-C10 -131°; C11-C12-C13-F14 -31° | 0.150 |

[SiH3]CC(=S)CCl

| conformer | shape | ΔE (eV) |
| --- | --- | --- |
| 1 | Si1-C2-C3-S4 86°; C2-C3-C5-Cl6 -61° | 0.000 |
| 2 | Si1-C2-C3-S4 89°; C2-C3-C5-Cl6 44° | 0.035 |

N#C[C@H]1C[C@H]1O

| conformer | shape | ΔE (eV) |
| --- | --- | --- |
| 1 | C4-C5-O6-H11 139° | 0.000 |
| 2 | C4-C5-O6-H11 -72° | 0.060 |

C#Cc1cc(C(F)(F)F)cc(CO)n1

| conformer | shape | ΔE (eV) |
| --- | --- | --- |
| 1 | C4-C5-C6-F7 32°; C10-C11-C12-O13 180°; C11-C12-O13-H20 0°; hydrogen bond O13-H···N14 1.99 Å | 0.000 |
| 2 | C4-C5-C6-F7 -121°; C10-C11-C12-O13 178°; C11-C12-O13-H20 3°; hydrogen bond O13-H···N14 2.00 Å | 0.003 |
| 3 | C4-C5-C6-F7 -96°; C10-C11-C12-O13 -2°; C11-C12-O13-H20 -179° | 0.053 |